Conformers (calculated, gas phase, atoms numbered as in the SMILES, hydrogens last, machine-learned potential, ±0.4 kJ/mol)

O=C1N[C@H](B(O)O)[C@@H]1c1ccccc1:

conformer: shape | ΔE (kJ/mol)
1: N3-C4-B5-O6 -149°; C4-B5-O6-H17 14°; C4-B5-O7-H18 179°; C4-C8-C9-C10 -85° | 0.0
2: N3-C4-B5-O6 176°; C4-B5-O6-H17 3°; C4-B5-O7-H18 -2°; C4-C8-C9-C10 -76° | 10.0
3: N3-C4-B5-O6 173°; C4-B5-O6-H17 176°; C4-B5-O7-H18 -177°; C4-C8-C9-C10 -85° | 12.1

O=C1N[C@H](Br)[C@H]1CO:

1: C4-C6-C7-O8 49°; C6-C7-O8-H14 76° | 0.0
2: C4-C6-C7-O8 164°; C6-C7-O8-H14 -53° | 4.1
3: C4-C6-C7-O8 -68°; C6-C7-O8-H14 -69° | 8.0
4: C4-C6-C7-O8 179°; C6-C7-O8-H14 -169° | 17.7
5: C4-C6-C7-O8 169°; C6-C7-O8-H14 62° | 17.9

14
O=C1N[C@H](Br)[C@H]1CO conformer 1, 0.0 kJ/mol
O 1.2261 -0.1459 -2.0678
C 1.0138 -0.1448 -0.8863
N 1.6413 0.4544 0.1782
C 0.6370 0.1023 1.1413
Br 1.2796 -0.9668 2.6398
C -0.0964 -0.6836 0.0319
C -1.4891 -0.2160 -0.3313
O -1.5316 1.1811 -0.5609
H 2.4287 1.0788 0.2370
H 0.0968 0.9339 1.5792
H -0.0527 -1.7616 0.1733
H -1.8367 -0.7725 -1.2039
H -2.1741 -0.4140 0.4912
H -1.1426 1.3548 -1.4216

14
O=C1N[C@H](Br)[C@H]1CO conformer 2, 4.1 kJ/mol
O -0.9688 2.0604 0.4421
C -0.4120 1.1969 -0.1805
N 0.5711 1.2140 -1.1409
C 0.7157 -0.2135 -1.2057
Br 0.3025 -0.9985 -2.9411
C -0.4020 -0.3365 -0.1458
C -0.0226 -0.8712 1.2225
O -1.0398 -0.5853 2.1562
H 1.0748 1.9593 -1.5928
H 1.6958 -0.5984 -0.9437
H -1.3157 -0.7935 -0.5161
H 0.0867 -1.9537 1.1971
H 0.9361 -0.4399 1.5331
H -1.2217 0.3597 2.1156

14
O=C1N[C@H](Br)[C@H]1CO conformer 3, 8.0 kJ/mol
O -1.9689 -1.3140 1.1711
C -0.8834 -0.8617 0.9459
N 0.3920 -1.2808 1.2573
C 1.0573 -0.1703 0.6389
Br 1.9839 1.0126 1.8879
C -0.3196 0.3439 0.1694
C -0.5515 0.2962 -1.3258
O 0.2707 1.2183 -2.0172
H 0.7373 -2.0184 1.8492
H 1.7890 -0.4093 -0.1244
H -0.5937 1.3056 0.5986
H -0.2840 -0.6874 -1.7108
H -1.6107 0.4580 -1.5361
H -0.0183 2.1074 -1.8040

14
O=C1N[C@H](Br)[C@H]1CO conformer 4, 17.7 kJ/mol
O 2.1570 0.2742 1.2197
C 1.2458 0.5300 0.4899
N 1.1680 1.2691 -0.6770
C -0.2352 1.0728 -0.8726
Br -1.3184 2.6968 -0.7443
C -0.2543 0.1827 0.3886
C -0.5953 -1.2696 0.1483
O -0.5454 -1.9233 1.3998
H 1.8274 1.8657 -1.1487
H -0.5255 0.6216 -1.8157
H -0.8482 0.5876 1.2039
H -1.5971 -1.3317 -0.2894
H 0.1159 -1.7067 -0.5598
H -0.5947 -2.8692 1.2573

O=C1N[C@H](Br)[C@@H]1c1cccs1:

1: C4-C6-C7-C8 -95° | 0.0
2: C4-C6-C7-C8 91° | 3.7

17
O=C1N[C@H](Br)[C@@H]1c1cccs1 conformer 1, 0.0 kJ/mol
O 2.3317 1.0162 1.3078
C 1.9213 0.0349 0.7596
N 2.5011 -0.8684 -0.1011
C 1.3148 -1.6369 -0.3369
Br 0.6388 -1.5299 -2.1580
C 0.5857 -0.7431 0.7213
C -0.6208 0.0296 0.3424
C -0.6904 1.3362 -0.0552
C -2.0148 1.7409 -0.3757
C -2.9219 0.7339 -0.2138
S -2.1756 -0.7057 0.3320
H 3.3988 -0.8815 -0.5564
H 1.3865 -2.6971 -0.1231
H 0.4369 -1.3037 1.6451
H 0.1737 1.9818 -0.0980
H -2.2809 2.7323 -0.7067
H -3.9847 0.7606 -0.3832

17
O=C1N[C@H](Br)[C@@H]1c1cccs1 conformer 2, 3.7 kJ/mol
O -0.4393 3.0219 -0.1859
C -0.9671 1.9626 -0.3600
N -2.2684 1.5311 -0.2361
C -2.0006 0.1553 -0.5329
Br -2.2911 -1.0663 0.9535
C -0.5139 0.5554 -0.8157
C 0.5977 -0.1029 -0.0884
C 1.2872 -1.2206 -0.4774
C 2.2502 -1.6340 0.4786
C 2.2748 -0.8159 1.5734
S 1.1401 0.4534 1.4440
H -3.0972 1.9853 0.1100
H -2.5614 -0.2687 -1.3580
H -0.3231 0.5428 -1.8891
H 1.1022 -1.7288 -1.4125
H 2.8969 -2.4887 0.3588
H 2.9131 -0.8819 2.4378

O=C1N[C@H](C(=O)O)[C@@H]1O:

1: N3-C4-C5-O6 -34°; C4-C5-O7-H12 175°; C4-C8-O9-H14 -62° | 0.0
2: N3-C4-C5-O6 144°; C4-C5-O7-H12 -178°; C4-C8-O9-H14 -65° | 5.0
3: N3-C4-C5-O6 6°; C4-C5-O7-H12 180°; C4-C8-O9-H14 85° | 8.3
4: N3-C4-C5-O6 -170°; C4-C5-O7-H12 -178°; C4-C8-O9-H14 72° | 8.9

14
O=C1N[C@H](C(=O)O)[C@@H]1O conformer 1, 0.0 kJ/mol
O 2.3076 1.7051 -0.3646
C 1.2895 1.0953 -0.5182
N -0.0364 1.4600 -0.5300
C -0.5778 0.1141 -0.5280
C -1.0811 -0.3568 0.8098
O -0.5836 -0.0526 1.8631
O -2.1055 -1.2114 0.6868
C 0.9079 -0.3885 -0.7457
O 1.4337 -1.3471 0.1011
H -0.4661 2.3282 -0.2566
H -1.2863 -0.1063 -1.3211
H -2.3147 -1.5287 1.5751
H 1.0689 -0.7166 -1.7688
H 1.4441 -0.9946 0.9972

14
O=C1N[C@H](C(=O)O)[C@@H]1O conformer 2, 5.0 kJ/mol
O -1.5661 -2.2266 0.4787
C -0.7188 -1.4926 0.0581
N 0.6084 -1.3126 0.3624
C 0.8003 -0.1055 -0.4239
C 0.9027 1.1857 0.3443
O 1.6169 2.1014 0.0448
O 0.0563 1.2173 1.3978
C -0.6519 -0.3578 -0.9934
O -1.5977 0.6519 -0.9604
H 1.1768 -1.7244 1.0832
H 1.6109 -0.1421 -1.1459
H 0.1622 2.0860 1.8069
H -0.6040 -0.7385 -2.0101
H -1.7960 0.8577 -0.0424

14
O=C1N[C@H](C(=O)O)[C@@H]1O conformer 3, 8.3 kJ/mol
O 0.9528 2.6468 -0.9293
C 0.8301 1.5636 -0.4388
N 1.4469 0.3531 -0.6526
C 0.5930 -0.4107 0.2347
C -0.3710 -1.3376 -0.4544
O -0.4122 -1.5576 -1.6316
O -1.1906 -1.9125 0.4489
C -0.0600 0.9490 0.6677
O -1.4165 1.1161 0.4065
H 2.0006 0.0416 -1.4335
H 1.1124 -0.9480 1.0275
H -1.7877 -2.4885 -0.0451
H 0.2242 1.2542 1.6746
H -1.9219 0.7305 1.1255

14
O=C1N[C@H](C(=O)O)[C@@H]1O conformer 4, 8.9 kJ/mol
O 1.6359 -1.5976 -1.8074
C 1.1104 -1.0598 -0.8772
N 0.2069 -1.4807 0.0666
C 0.0741 -0.2055 0.7433
C -1.2244 0.5433 0.6184
O -1.3443 1.6798 0.9967
O -2.2064 -0.1663 0.0511
C 1.1628 0.3486 -0.2404
O 0.7578 1.3418 -1.1260
H -0.3005 -2.3436 0.1637
H 0.3690 -0.2052 1.7921
H -2.9748 0.4172 -0.0013
H 2.1091 0.5713 0.2535
H 0.6244 2.1566 -0.6331

O=C1N[C@H](C(F)(F)F)[C@@H]1CCl:

1: N3-C4-C5-F6 -175°; C4-C9-C10-Cl11 82° | 0.0
2: N3-C4-C5-F6 69°; C4-C9-C10-Cl11 178° | 5.0
3: N3-C4-C5-F6 -46°; C4-C9-C10-Cl11 -73° | 14.9

16
O=C1N[C@H](C(F)(F)F)[C@@H]1CCl conformer 1, 0.0 kJ/mol
O -2.2759 -1.1676 1.2173
C -1.1731 -0.9614 0.7996
N 0.0773 -1.0386 1.3589
C 0.7920 -0.5423 0.1951
C 1.4903 0.7734 0.4640
F 2.0457 1.2626 -0.6405
F 0.6710 1.7015 0.9640
F 2.4657 0.5856 1.3650
C -0.5724 -0.5356 -0.5582
C -1.1591 0.6937 -1.2009
Cl -0.4413 0.9803 -2.8098
H 0.3924 -1.2881 2.2817
H 1.5362 -1.2238 -0.2144
H -0.6152 -1.3690 -1.2576
H -2.2239 0.5369 -1.3491
H -1.0096 1.5925 -0.6149

16
O=C1N[C@H](C(F)(F)F)[C@@H]1CCl conformer 2, 5.0 kJ/mol
O -0.7440 1.2753 -2.4133
C -0.2654 0.9976 -1.3537
N 1.0289 1.0092 -0.8828
C 0.7054 0.5478 0.4519
C 1.3798 -0.7529 0.8247
F 2.6983 -0.5701 0.9568
F 0.9127 -1.2009 1.9946
F 1.2017 -1.7128 -0.0817
C -0.7918 0.5107 0.0151
C -1.5660 -0.7890 0.0453
Cl -3.2475 -0.4886 -0.4561
H 1.8860 1.3553 -1.2805
H 0.9172 1.2564 1.2524
H -1.3593 1.2920 0.5170
H -1.6000 -1.2053 1.0478
H -1.1562 -1.5248 -0.6376

16
O=C1N[C@H](C(F)(F)F)[C@@H]1CCl conformer 3, 14.9 kJ/mol
O -1.4208 -1.7378 1.7986
C -0.8118 -0.8627 1.2587
N -0.9376 0.5095 1.2610
C 0.2839 0.7592 0.5162
C 0.1352 1.6623 -0.6882
F -0.9033 1.3843 -1.4580
F 0.0035 2.9339 -0.2814
F 1.2433 1.5955 -1.4398
C 0.4389 -0.7834 0.3565
C 0.4109 -1.4992 -0.9780
Cl -1.2059 -1.5896 -1.7197
H -1.4484 1.1078 1.8897
H 1.0909 1.1927 1.1092
H 1.3202 -1.1215 0.9016
H 1.0739 -1.0244 -1.6958
H 0.7270 -2.5267 -0.8305

O=C1N[C@H](C(F)(F)F)[C@H]1c1ccc(F)cc1:

1: N3-C4-C5-F6 66°; C4-C9-C10-C11 132° | 0.0
2: N3-C4-C5-F6 -54°; C4-C9-C10-C11 54° | 1.9